Bond strengths (computed, isolated molecules, 298.15 K, some bonds left out, from a machine-learned potential, ±2 kJ/mol)

**N#Cc1cccc(C=CCc2ccccc2)c1**

bond: radicals formed | bond dissociation enthalpy (kJ/mol)
C-C: [C]#N + [c]1cccc(C=CCc2ccccc2)c1 | 560.0
C-C: N#Cc1c[c]ccc1 + [CH]=CCc1ccccc1 | 494.3
C-C: [CH]=Cc1cccc(C#N)c1 + [CH2]c1ccccc1 (benzyl radical) | 374.6
C-C: [CH2]C=Cc1cccc(C#N)c1 + [c]1ccccc1 (phenyl radical) | 352.6
C-H: N#Cc1[c]ccc(C=CCc2ccccc2)c1 + [H] (hydrogen atom) | 480.6
C-H: N#Cc1c[c]cc(C=CCc2ccccc2)c1 + [H] (hydrogen atom) | 473.8
C-H: N#Cc1cc[c]c(C=CCc2ccccc2)c1 + [H] (hydrogen atom) | 469.9
C-H: N#Cc1cccc([C]=CCc2ccccc2)c1 + [H] (hydrogen atom) | 431.2
C-H: N#Cc1cccc(C=[C]Cc2ccccc2)c1 + [H] (hydrogen atom) | 450.9
C-H: N#Cc1cccc(C=C[CH]c2ccccc2)c1 + [H] (hydrogen atom) | 328.3
C-H: N#Cc1cccc(C=CCc2[c]cccc2)c1 + [H] (hydrogen atom) | 471.8
C-H: N#Cc1cccc(C=CCc2c[c]ccc2)c1 + [H] (hydrogen atom) | 471.2
C-H: N#Cc1cccc(C=CCc2cc[c]cc2)c1 + [H] (hydrogen atom) | 472.5
C-H: N#Cc1[c]c(C=CCc2ccccc2)ccc1 + [H] (hydrogen atom) | 475.5

**C=CCC(C)CN(C)C**

C-C: [CH]=C (vinyl radical) + [CH2]C(C)CN(C)C | 421.0
C-C: [CH2]C=C (allyl radical) + C[CH]CN(C)C | 307.2
C-C: C=CC[CH]CN(C)C + [CH3] (methyl radical) | 371.1
C-C: C=CC[CH]C + [CH2]N(C)C | 335.8
C-N: [CH2]C(C)CC=C + C[N]C | 333.1
C-N: C=CCC(C)C[N]C + [CH3] (methyl radical) | 324.6
C-H: [CH]=CCC(C)CN(C)C + [H] (hydrogen atom) | 464.9
C-H: C=[C]CC(C)CN(C)C + [H] (hydrogen atom) | 448.9
C-H: C=C[CH]C(C)CN(C)C + [H] (hydrogen atom) | 358.6
C-H: C=CC[C](C)CN(C)C + [H] (hydrogen atom) | 404.0
C-H: [CH2]C(CC=C)CN(C)C + [H] (hydrogen atom) | 426.7
C-H: C=CCC(C)[CH]N(C)C + [H] (hydrogen atom) | 386.1
C-H: [CH2]N(C)CC(C)CC=C + [H] (hydrogen atom) | 386.6

**COC(=O)c1ncnnc1CC(=O)C1SCCC1(Cl)OC**

C-O: [CH3] (methyl radical) + COC1(Cl)CCSC1C(=O)Cc1nncnc1C([O])=O | 378.9
C-O: C[O] (methoxy radical) + COC1(Cl)CCSC1C(=O)Cc1nncnc1[C]=O | 428.9
C-C: CO[C]=O + COC1(Cl)CCSC1C(=O)Cc1[c]ncnn1 | 411.2
C-C: COC(=O)c1[c]nncn1 + [CH2]C(=O)C1SCCC1(Cl)OC | 416.4
C-C: [CH2]c1nncnc1C(=O)OC + COC1(Cl)CCSC1[C]=O | 322.6
C-C: COC(=O)c1ncnnc1C[C]=O + COC1(Cl)[CH]SCC1 | 310.2
C-Cl: CO[C]1CCSC1C(=O)Cc1nncnc1C(=O)OC + [Cl] (chlorine atom) | 347.2
C-O: COC(=O)c1ncnnc1CC(=O)C1SCC[C]1Cl + C[O] (methoxy radical) | 370.6
C-O: COC(=O)c1ncnnc1CC(=O)C1SCCC1([O])Cl + [CH3] (methyl radical) | 359.4
C-H: [CH2]OC(=O)c1ncnnc1CC(=O)C1SCCC1(Cl)OC + [H] (hydrogen atom) | 418.8
C-H: COC(=O)c1n[c]nnc1CC(=O)C1SCCC1(Cl)OC + [H] (hydrogen atom) | 463.7
C-H: COC(=O)c1ncnnc1[CH]C(=O)C1SCCC1(Cl)OC + [H] (hydrogen atom) | 385.6
C-H: COC(=O)c1ncnnc1CC(=O)[C]1SCCC1(Cl)OC + [H] (hydrogen atom) | 338.1
C-H: COC(=O)c1ncnnc1CC(=O)C1S[CH]CC1(Cl)OC + [H] (hydrogen atom) | 389.2
C-H: COC(=O)c1ncnnc1CC(=O)C1SC[CH]C1(Cl)OC + [H] (hydrogen atom) | 413.4
C-H: [CH2]OC1(Cl)CCSC1C(=O)Cc1nncnc1C(=O)OC + [H] (hydrogen atom) | 415.0

**COC(=O)c1c[nH]c2cc(S(C)(=O)=O)ccc12**

C-O: [CH3] (methyl radical) + CS(=O)(=O)c1ccc2c(C([O])=O)c[nH]c2c1 | 369.9
C-O: C[O] (methoxy radical) + CS(=O)(=O)c1ccc2c([C]=O)c[nH]c2c1 | 419.3
C-C: CO[C]=O + CS(=O)(=O)c1ccc2[c]c[nH]c2c1 | 490.2
C-S: COC(=O)c1c[nH]c2c[c]ccc12 + C[S](=O)=O | 353.5
C-S: COC(=O)c1c[nH]c2cc([S](=O)=O)ccc12 + [CH3] (methyl radical) | 299.7
C-H: [CH2]OC(=O)c1c[nH]c2cc(S(C)(=O)=O)ccc12 + [H] (hydrogen atom) | 414.7
C-H: COC(=O)c1[c][nH]c2cc(S(C)(=O)=O)ccc12 + [H] (hydrogen atom) | 503.9
N-H: COC(=O)C1=C[N]c2cc(S(C)(=O)=O)ccc21 + [H] (hydrogen atom) | 404.7
C-H: COC(=O)c1c[nH]c2[c]c(S(C)(=O)=O)ccc12 + [H] (hydrogen atom) | 484.4
C-H: [CH2]S(=O)(=O)c1ccc2c(C(=O)OC)c[nH]c2c1 + [H] (hydrogen atom) | 435.5
C-H: COC(=O)c1c[nH]c2cc(S(C)(=O)=O)[c]cc12 + [H] (hydrogen atom) | 478.9
C-H: COC(=O)c1c[nH]c2cc(S(C)(=O)=O)c[c]c12 + [H] (hydrogen atom) | 480.7

**SCOCCc1ccccc1**

C-S: [SH] (sulfanyl radical) + [CH2]OCCc1ccccc1 | 303.3
C-O: [CH2]S + [O]CCc1ccccc1 | 336.5
C-O: [O]CS + [CH2]Cc1ccccc1 | 363.1
C-C: [CH2]OCS + [CH2]c1ccccc1 (benzyl radical) | 317.3
C-C: [CH2]COCS + [c]1ccccc1 (phenyl radical) | 433.5
S-H: [S]COCCc1ccccc1 + [H] (hydrogen atom) | 364.5
C-H: S[CH]OCCc1ccccc1 + [H] (hydrogen atom) | 394.2
C-H: SCO[CH]Cc1ccccc1 + [H] (hydrogen atom) | 401.8
C-H: SCOC[CH]c1ccccc1 + [H] (hydrogen atom) | 373.5
C-H: SCOCCc1[c]cccc1 + [H] (hydrogen atom) | 471.4
C-H: SCOCCc1c[c]ccc1 + [H] (hydrogen atom) | 471.0
C-H: SCOCCc1cc[c]cc1 + [H] (hydrogen atom) | 472.4

**O=CC1CC(F)CO1**

C-C: [CH]=O (formyl radical) + FC1C[CH]OC1 | 327.2
C-F: O=CC1C[CH]CO1 + [F] (fluorine atom) | 473.2
C-H: O=[C]C1CC(F)CO1 + [H] (hydrogen atom) | 377.7
C-H: O=C[C]1CC(F)CO1 + [H] (hydrogen atom) | 333.5
C-H: O=CC1[CH]C(F)CO1 + [H] (hydrogen atom) | 417.5
C-H: O=CC1C[C](F)CO1 + [H] (hydrogen atom) | 426.0
C-H: O=CC1CC(F)[CH]O1 + [H] (hydrogen atom) | 393.0

**COC(=O)NC[N+](=O)[O-]**

C-O: [CH3] (methyl radical) + [O]C(=O)NC[N+](=O)[O-] | 378.8
C-O: C[O] (methoxy radical) + O=[C]NC[N+](=O)[O-] | 429.5
C-N: CO[C]=O + [NH]C[N+](=O)[O-] | 424.7
C-N: COC([NH])=O + [CH2][N+](=O)[O-] | 408.2
C-H: [CH2]OC(=O)NC[N+](=O)[O-] + [H] (hydrogen atom) | 418.9
N-H: COC(=O)[N]C[N+](=O)[O-] + [H] (hydrogen atom) | 467.5
C-H: COC(=O)N[CH][N+](=O)[O-] + [H] (hydrogen atom) | 370.9
C-N: [CH2]NC(=O)OC + O=[N+][O-] | 235.2

**CC1(Cl)CCC([N+](=O)[O-])CCC1C#N**

C-C: [CH3] (methyl radical) + N#CC1CCC([N+](=O)[O-])CC[C]1Cl | 366.3
C-Cl: C[C]1CCC([N+](=O)[O-])CCC1C#N + [Cl] (chlorine atom) | 344.5
C-C: CC1(Cl)[CH]CCC([N+](=O)[O-])CC1 + [C]#N | 482.3
C-H: [CH2]C1(Cl)CCC([N+](=O)[O-])CCC1C#N + [H] (hydrogen atom) | 431.9
C-H: CC1(Cl)[CH]CC([N+](=O)[O-])CCC1C#N + [H] (hydrogen atom) | 407.7
C-H: CC1(Cl)C[CH]C([N+](=O)[O-])CCC1C#N + [H] (hydrogen atom) | 410.6
C-H: CC1(Cl)CC[C]([N+](=O)[O-])CCC1C#N + [H] (hydrogen atom) | 379.9
C-H: CC1(Cl)CCC([N+](=O)[O-])[CH]CC1C#N + [H] (hydrogen atom) | 416.7
C-H: CC1(Cl)CCC([N+](=O)[O-])C[CH]C1C#N + [H] (hydrogen atom) | 415.9
C-H: CC1(Cl)CCC([N+](=O)[O-])CC[C]1C#N + [H] (hydrogen atom) | 370.6